**Computed bond dissociation enthalpies of C#Cc1cccnc1Cc1ccccc1 (isolated molecules, 298.15 K, ±0.6 kcal/mol)**

bond  radicals formed                bond dissociation enthalpy (kcal/mol)
C-C   [C]#C + [c]1cccnc1Cc1ccccc1    140.3
C-H   [C]#Cc1cccnc1Cc1ccccc1 + [H]   130.5
C-H   C#Cc1c[c]cnc1Cc1ccccc1 + [H]   113.6
C-H   C#Cc1[c]ccnc1Cc1ccccc1 + [H]   113.2
C-H   C#Cc1cccnc1Cc1[c]cccc1 + [H]   112.8
C-H   C#Cc1cccnc1Cc1cc[c]cc1 + [H]   112.8
C-H   C#Cc1cccnc1Cc1c[c]ccc1 + [H]   112.4
C-H   C#Cc1cc[c]nc1Cc1ccccc1 + [H]   107.5
C-C   C#Cc1cccnc1[CH2] + [c]1ccccc1  91.6
C-C   C#Cc1[c]nccc1 + [CH2]c1ccccc1  89.0
C-H   C#Cc1cccnc1[CH]c1ccccc1 + [H]  82.0